**Proton affinities of COCC(N)(C#N)CF (computed, isolated molecules, 298.15 K, machine-learned potential, ±2 kJ/mol)**

ion formed	atom	proton affinity (kJ/mol)
COCC([NH3+])(C#N)CF	N	872.5
COCC(N)(C#[NH+])CF	N	810.3